## Isomers, computed (isolated molecules, 298.15 K, ±0.2 kcal/mol)

### C16H22N4O3

isomer: enthalpy above the lowest of these (kcal/mol)
NN[C@@H]1CCC[C@H]2C[C@H](NC(=O)Nc3cccc(C(=O)O)c3)[C@@H]21: 3.4
NN[C@@H]1CCC[C@@H]2C[C@@H](NC(=O)Nc3cccc(C(=O)O)c3)[C@H]21: 1.6
NN[C@@H]1CCC[C@@H]2C[C@H](NC(=O)Nc3cccc(C(=O)O)c3)[C@H]21: 0.8
NN[C@@H]1CCC[C@H]2C[C@@H](NC(=O)Nc3cccc(C(=O)O)c3)[C@@H]21: 0.0

### C6H13NO2S2

CS/C=C\N(C)CS(C)(=O)=O: 2.3
CS/C=C/N(C)CS(C)(=O)=O: 0.0

### C7H10O3S

CC(=O)O[C@@H]1C=C([S@](C)=O)C1: 0.1
CC(=O)O[C@@H]1C=C([S@@](C)=O)C1: 0.0

### C5H10O3Si

CO/C(O)=C/C(=O)C[SiH3]: 0.0
CO/C(O)=C\C(=O)C[SiH3]: 14.5

### C21H34N2O

CCc1cccc([C@@H](C)[C@@]2([C@@H](O)[C@H]3CC[C@H](NC)CC3)CCN2)c1: 0.0
CCc1cccc([C@@H](C)[C@@]2([C@H](O)[C@H]3CC[C@H](NC)CC3)CCN2)c1: 0.8
CCc1cccc([C@@H](C)[C@]2([C@@H](O)[C@H]3CC[C@H](NC)CC3)CCN2)c1: 0.6

### C13H24OSi

C=C[C@@H](OC/C=C\C1CCC1)[Si](C)(C)C: 0.7
C=C[C@@H](OC/C=C/C1CCC1)[Si](C)(C)C: 0.0

### C9H17NOS

CN(C)[C@@H]1C=CCC[C@@H]1[S@](C)=O: 1.4
CN(C)[C@@H]1C=CCC[C@H]1[S@](C)=O: 0.3
CN(C)[C@@H]1C=CCC[C@H]1[S@@](C)=O: 0.0
CN(C)[C@@H]1C=CCC[C@@H]1[S@@](C)=O: 2.4

### C13H17NO

CC(C)(C)[C@@H]1NC(=O)[C@@H]1c1ccccc1: 2.6
CC(C)(C)[C@@H]1NC(=O)[C@H]1c1ccccc1: 0.0